**Calculated enthalpies of homolysis (gas phase, 298.15 K, ±0.6 kcal/mol)**

**CC(=O)CCC(Cl)c1ccc(F)cc1**

bond: radicals formed | enthalpy of homolysis (kcal/mol)
- C-Cl: CC(=O)CC[CH]c1ccc(F)cc1 + [Cl] | 74.1
- C-C: [CH2]CC(C)=O + Fc1ccc([CH]Cl)cc1 | 78.6
- C-C: C[C]=O + [CH2]CC(Cl)c1ccc(F)cc1 | 85.2
- C-C: [CH3] + O=[C]CCC(Cl)c1ccc(F)cc1 | 85.6
- C-C: [CH2]C(C)=O + [CH2]C(Cl)c1ccc(F)cc1 | 85.8
- C-H: CC(=O)CC[C](Cl)c1ccc(F)cc1 + [H] | 87.7
- C-H: CC(=O)[CH]CC(Cl)c1ccc(F)cc1 + [H] | 93.0
- C-H: [CH2]C(=O)CCC(Cl)c1ccc(F)cc1 + [H] | 96.5
- C-H: CC(=O)C[CH]C(Cl)c1ccc(F)cc1 + [H] | 99.7
- C-C: CC(=O)CC[CH]Cl + Fc1cc[c]cc1 | 101.7
- C-H: CC(=O)CCC(Cl)c1[c]cc(F)cc1 + [H] | 113.3
- C-H: CC(=O)CCC(Cl)c1c[c]c(F)cc1 + [H] | 115.2
- C-F: CC(=O)CCC(Cl)c1cc[c]cc1 + [F] | 126.7

**CC(=O)CCC(Cl)c1ccncc1**

- C-Cl: CC(=O)CC[CH]c1ccncc1 + [Cl] | 74.2
- C-C: [CH2]CC(C)=O + Cl[CH]c1ccncc1 | 78.8
- C-C: C[C]=O + [CH2]CC(Cl)c1ccncc1 | 85.3
- C-C: [CH3] + O=[C]CCC(Cl)c1ccncc1 | 85.8
- C-C: [CH2]C(C)=O + [CH2]C(Cl)c1ccncc1 | 86.0
- C-H: CC(=O)CC[C](Cl)c1ccncc1 + [H] | 87.4
- C-H: CC(=O)[CH]CC(Cl)c1ccncc1 + [H] | 93.3
- C-H: [CH2]C(=O)CCC(Cl)c1ccncc1 + [H] | 96.9
- C-H: CC(=O)C[CH]C(Cl)c1ccncc1 + [H] | 99.7
- C-C: CC(=O)CC[CH]Cl + [c]1ccncc1 | 100.3
- C-H: CC(=O)CCC(Cl)c1c[c]ncc1 + [H] | 107.4
- C-H: CC(=O)CCC(Cl)c1[c]cncc1 + [H] | 113.7

**CC(=O)NC(Cl)CC#N**

- C-C: CC(=O)N[CH]Cl + [CH2]C#N | 77.2
- C-Cl: CC(=O)N[CH]CC#N + [Cl] | 77.7
- C-C: [CH3] + N#CCC(Cl)N[C]=O | 89.8
- C-H: CC(=O)NC(Cl)[CH]C#N + [H] | 93.2
- C-N: CC([NH])=O + N#CC[CH]Cl | 94.9
- C-H: CC(=O)N[C](Cl)CC#N + [H] | 95.2
- C-N: C[C]=O + N#CCC([NH])Cl | 96.2
- C-H: [CH2]C(=O)NC(Cl)CC#N + [H] | 98.6
- N-H: CC(=O)[N]C(Cl)CC#N + [H] | 109.2
- C-C: [CH2]C(Cl)NC(C)=O + [C]#N | 118.5

**CC(=O)NC(Cl)Cc1ccncc1**

- C-C: CC(=O)N[CH]Cl + [CH2]c1ccncc1 | 75.4
- C-Cl: CC(=O)N[CH]Cc1ccncc1 + [Cl] | 79.3
- C-C: [CH3] + O=[C]NC(Cl)Cc1ccncc1 | 89.9
- C-H: CC(=O)NC(Cl)[CH]c1ccncc1 + [H] | 90.8
- C-H: CC(=O)N[C](Cl)Cc1ccncc1 + [H] | 95.0
- C-N: CC([NH])=O + Cl[CH]Cc1ccncc1 | 95.7
- C-N: C[C]=O + [NH]C(Cl)Cc1ccncc1 | 96.7
- C-H: [CH2]C(=O)NC(Cl)Cc1ccncc1 + [H] | 99.1
- C-C: [CH2]C(Cl)NC(C)=O + [c]1ccncc1 | 103.3
- C-H: CC(=O)NC(Cl)Cc1c[c]ncc1 + [H] | 107.3
- N-H: CC(=O)[N]C(Cl)Cc1ccncc1 + [H] | 109.2
- C-H: CC(=O)NC(Cl)Cc1[c]cncc1 + [H] | 112.8